**Conformers of C[C@@H]1CC[C@@H](CCO)[C@@H](N)[C@@H]1NO, calculated (gas phase, atoms numbered as in the SMILES, hydrogens last, ±0.4 kJ/mol)**

conformer: shape, relative energy (kJ/mol)
- 1: C4-C5-C6-C7 -67°; C5-C6-C7-O8 -61°; C6-C7-O8-H27 66°; C5-C9-N10-H29 178°; C9-C11-N12-O13 75°; C1 on C2 equatorial; C6 on C5 equatorial; N10 on C9 axial; N12 on C11 axial, 0.00
- 2: C4-C5-C6-C7 -68°; C5-C6-C7-O8 -61°; C6-C7-O8-H27 -179°; C5-C9-N10-H29 -72°; C9-C11-N12-O13 70°; C1 on C2 equatorial; C6 on C5 equatorial; N10 on C9 axial; N12 on C11 axial, 2.80
- 3: C4-C5-C6-C7 -71°; C5-C6-C7-O8 -59°; C6-C7-O8-H27 -63°; C5-C9-N10-H29 -180°; C9-C11-N12-O13 155°; C1 on C2 equatorial; C6 on C5 equatorial; N10 on C9 axial; N12 on C11 axial, 8.54
- 4: C4-C5-C6-C7 -56°; C5-C6-C7-O8 -54°; C6-C7-O8-H27 -66°; C5-C9-N10-H29 -60°; C9-C11-N12-O13 83°; C1 on C2 axial; C6 on C5 axial; N10 on C9 equatorial; N12 on C11 equatorial; hydrogen bond O13-H···N10 2.06 Å, 8.90
- 5: C4-C5-C6-C7 -55°; C5-C6-C7-O8 -53°; C6-C7-O8-H27 -57°; C5-C9-N10-H29 70°; C9-C11-N12-O13 -179°; C1 on C2 axial; C6 on C5 axial; N10 on C9 equatorial; N12 on C11 equatorial, 9.02